Bond lengths and angles (computed, isolated molecules, atoms numbered as in the SMILES, hydrogens last)

CC(=O)N/C=C\OCC(F)(F)F:

bond,length (Å)
C1-C2,1.507
C2=O3,1.215
C2-N4,1.370
N4-C5,1.391
C5=C6,1.330
C6-O7,1.380
O7-C8,1.401
C8-C9,1.515
C9-F10,1.337
C9-F11,1.333
C9-F12,1.333

angle,value (degrees)
C1-C2-O3,122.6
C1-C2-N4,115.3
O3-C2-N4,122.2
C2-N4-C5,122.1
N4-C5-C6,122.2
C5-C6-O7,119.5
C6-O7-C8,115.4
O7-C8-C9,111.8
C8-C9-F10,109.6
C8-C9-F11,112.0
C8-C9-F12,111.6
F10-C9-F11,107.9
F10-C9-F12,107.9
F11-C9-F12,107.6

CSc1cccc(/C=C/C(F)F)c1:

bond,length (Å)
C1-S2,1.795
S2-C3,1.757
C3:C4,1.403
C4:C5,1.383
C5:C6,1.393
C6:C7,1.393
C7-C8,1.466
C8=C9,1.336
C9-C10,1.482
C10-F11,1.363
C10-F12,1.363
C7:C13,1.401
C13:C3,1.389

angle,value (degrees)
C1-S2-C3,102.7
S2-C3-C4,116.2
S2-C3-C13,124.3
C4-C3-C13,119.5
C3-C4-C5,120.1
C4-C5-C6,120.3
C5-C6-C7,120.2
C6-C7-C8,118.8
C6-C7-C13,119.3
C8-C7-C13,121.9
C7-C8-C9,126.6
C8-C9-C10,121.3
C9-C10-F11,110.4
C9-C10-F12,110.4

CSc1c[nH]c(C(=O)O)n1:

bond,length (Å)
C1-S2,1.806
S2-C3,1.746
C3:C4,1.377
C4:N5,1.366
N5:C6,1.350
C6-C7,1.474
C7=O8,1.202
C7-O9,1.335
C6:N10,1.316
N10:C3,1.374

angle,value (degrees)
C1-S2-C3,99.1
S2-C3-C4,126.4
S2-C3-N10,123.6
C4-C3-N10,109.9
C3-C4-N5,105.7
C4-N5-C6,107.0
N5-C6-C7,122.7
N5-C6-N10,112.3
C7-C6-N10,125.0
C6-C7-O8,122.7
C6-C7-O9,113.7
O8-C7-O9,123.6
C6-N10-C3,105.1

C=C[C@H]1CCO[C@](NC(C)=O)(NC(=O)[C@H]2CCSCCN2)C1:

bond,length (Å)
C1=C2,1.332
C2-C3,1.499
C3-C4,1.520
C4-C5,1.514
C5-O6,1.426
O6-C7,1.397
C7-N8,1.447
N8-C9,1.373
C9-C10,1.511
C9=O11,1.214
C7-N12,1.464
N12-C13,1.348
C13=O14,1.225
C13-C15,1.529
C15-C16,1.533
C16-C17,1.528
C17-S18,1.807
S18-C19,1.803
C19-C20,1.523
C20-N21,1.465
C7-C22,1.529
C22-C3,1.529
N21-C15,1.461

angle,value (degrees)
C1-C2-C3,126.0
C2-C3-C4,115.0
C2-C3-C22,109.9
C4-C3-C22,107.8
C3-C4-C5,109.1
C4-C5-O6,112.7
C5-O6-C7,115.5
O6-C7-N8,106.5
O6-C7-N12,106.8
O6-C7-C22,113.3
N8-C7-N12,107.4
N8-C7-C22,111.7
N12-C7-C22,110.9
C7-N8-C9,123.2